# Effects of one substituent, computed (isolated molecules, 298.15 K, ±0.5 kcal/mol)

## Bond dissociation enthalpy

substituent: molecule; product; bond dissociation enthalpy (kcal/mol)
- nitro: NC(Cc1ccccc1)C(=O)NC[N+](=O)[O-]; N[C](Cc1ccccc1)C(=O)NC[N+](=O)[O-] + [H]; 84.7
- cyano: N#CCNC(=O)C(N)Cc1ccccc1; N#CCNC(=O)[C](N)Cc1ccccc1 + [H]; 86.0
- isopropyl: CC(C)CNC(=O)C(N)Cc1ccccc1; CC(C)CNC(=O)[C](N)Cc1ccccc1 + [H]; 87.7
- fluoro: NC(Cc1ccccc1)C(=O)NCF; N[C](Cc1ccccc1)C(=O)NCF + [H]; 85.7
- ethynyl: C#CCNC(=O)C(N)Cc1ccccc1; C#CCNC(=O)[C](N)Cc1ccccc1 + [H]; 85.6
- aminomethyl: NCCNC(=O)C(N)Cc1ccccc1; NCCNC(=O)[C](N)Cc1ccccc1 + [H]; 85.2
- cyclopropyl: NC(Cc1ccccc1)C(=O)NCC1CC1; N[C](Cc1ccccc1)C(=O)NCC1CC1 + [H]; 87.4
- amino: NCNC(=O)C(N)Cc1ccccc1; NCNC(=O)[C](N)Cc1ccccc1 + [H]; 84.6
- vinyl: C=CCNC(=O)C(N)Cc1ccccc1; C=CCNC(=O)[C](N)Cc1ccccc1 + [H]; 86.8
- acetyl: CC(=O)CNC(=O)C(N)Cc1ccccc1; CC(=O)CNC(=O)[C](N)Cc1ccccc1 + [H]; 82.6
- methoxy: COCNC(=O)C(N)Cc1ccccc1; COCNC(=O)[C](N)Cc1ccccc1 + [H]; 86.6
- carboxy: NC(Cc1ccccc1)C(=O)NCC(=O)O; N[C](Cc1ccccc1)C(=O)NCC(=O)O + [H]; 85.4
- bromo: NC(Cc1ccccc1)C(=O)NCBr; N[C](Cc1ccccc1)C(=O)NCBr + [H]; 84.9
- methoxycarbonyl: COC(=O)CNC(=O)C(N)Cc1ccccc1; COC(=O)CNC(=O)[C](N)Cc1ccccc1 + [H]; 85.2
- acetamido: CC(=O)NCNC(=O)C(N)Cc1ccccc1; CC(=O)NCNC(=O)[C](N)Cc1ccccc1 + [H]; 83.1
- mercapto: NC(Cc1ccccc1)C(=O)NCS; N[C](Cc1ccccc1)C(=O)NCS + [H]; 84.7
- tert-butyl: CC(C)(C)CNC(=O)C(N)Cc1ccccc1; CC(C)(C)CNC(=O)[C](N)Cc1ccccc1 + [H]; 87.1
- ethyl: CCCNC(=O)C(N)Cc1ccccc1; CCCNC(=O)[C](N)Cc1ccccc1 + [H]; 84.0
- H: CNC(=O)C(N)Cc1ccccc1; CNC(=O)[C](N)Cc1ccccc1 + [H]; 86.1
- hydroxymethyl: NC(Cc1ccccc1)C(=O)NCCO; N[C](Cc1ccccc1)C(=O)NCCO + [H]; 85.7
- acetoxy: CC(=O)OCNC(=O)C(N)Cc1ccccc1; CC(=O)OCNC(=O)[C](N)Cc1ccccc1 + [H]; 85.0
- hydroxy: NC(Cc1ccccc1)C(=O)NCO; N[C](Cc1ccccc1)C(=O)NCO + [H]; 85.9
- carbamoyl: NC(=O)CNC(=O)C(N)Cc1ccccc1; N[C](Cc1ccccc1)C(=O)NCC(N)=O + [H]; 85.6
- methyl: CCNC(=O)C(N)Cc1ccccc1; CCNC(=O)[C](N)Cc1ccccc1 + [H]; 84.7
- formyl: NC(Cc1ccccc1)C(=O)NCC=O; N[C](Cc1ccccc1)C(=O)NCC=O + [H]; 84.4
- 2-furyl: NC(Cc1ccccc1)C(=O)NCc1ccco1; N[C](Cc1ccccc1)C(=O)NCc1ccco1 + [H]; 84.8
- methylthio: CSCNC(=O)C(N)Cc1ccccc1; CSCNC(=O)[C](N)Cc1ccccc1 + [H]; 86.2
- chloro: NC(Cc1ccccc1)C(=O)NCCl; N[C](Cc1ccccc1)C(=O)NCCl + [H]; 83.3
- methylsulfonyl: CS(=O)(=O)CNC(=O)C(N)Cc1ccccc1; CS(=O)(=O)CNC(=O)[C](N)Cc1ccccc1 + [H]; 82.6
- trifluoromethyl: NC(Cc1ccccc1)C(=O)NCC(F)(F)F; N[C](Cc1ccccc1)C(=O)NCC(F)(F)F + [H]; 83.7
- dimethylamino: CN(C)CNC(=O)C(N)Cc1ccccc1; CN(C)CNC(=O)[C](N)Cc1ccccc1 + [H]; 85.2

substituent: molecule; product; bond dissociation enthalpy (kcal/mol)
- methyl: CCC(=O)N(C)CCOC; [CH2]C + COCCN(C)[C]=O; 85.3
- formyl: COCCN(C)C(=O)CC=O; COCCN(C)[C]=O + [CH2]C=O; 77.9
- trimethylsilyl: COCCN(C)C(=O)C[Si](C)(C)C; COCCN(C)[C]=O + [CH2][Si](C)(C)C; 86.7
- propargyl: C#CCCC(=O)N(C)CCOC; C#CC[CH2] + COCCN(C)[C]=O; 86.4
- H: COCCN(C)C(C)=O; COCCN(C)[C]=O + [CH3]; 86.3
- acetoxy: COCCN(C)C(=O)COC(C)=O; COCCN(C)[C]=O + [CH2]OC(C)=O; 83.8

## Hydrogenation of the C=O bond with [H][H]

substituent: molecule; product; reaction enthalpy (kcal/mol)
- H: O=CC=O; O=CCO; -24.5
- methylsulfinyl: CS(=O)C(=O)C=O; CS(=O)C(=O)CO; -28.5
- amino: NC(=O)C=O; NC(=O)CO; -21.2
- fluoro: O=CC(=O)F; O=C(F)CO; -27.1
- chloro: O=CC(=O)Cl; O=C(Cl)CO; -26.2
- methylthio: CSC(=O)C=O; CSC(=O)CO; -26.0
- trifluoromethoxy: O=CC(=O)OC(F)(F)F; O=C(CO)OC(F)(F)F; -27.0
- dimethylamino: CN(C)C(=O)C=O; CN(C)C(=O)CO; -24.6
- methoxy: COC(=O)C=O; COC(=O)CO; -26.0
- nitro: O=CC(=O)[N+](=O)[O-]; O=C(CO)[N+](=O)[O-]; -29.2
- acetamido: CC(=O)NC(=O)C=O; CC(=O)NC(=O)CO; -22.2
- methylsulfonyl: CS(=O)(=O)C(=O)C=O; CS(=O)(=O)C(=O)CO; -28.1
- hydroxy: O=CC(=O)O; O=C(O)CO; -25.1
- bromo: O=CC(=O)Br; O=C(Br)CO; -26.0
- phenoxy: O=CC(=O)Oc1ccccc1; O=C(CO)Oc1ccccc1; -26.2
- acetoxy: CC(=O)OC(=O)C=O; CC(=O)OC(=O)CO; -24.6
- mercapto: O=CC(=O)S; O=C(S)CO; -22.3